Computed vibrations (isolated molecules, harmonic):

**C=C[C@@H](OC/C=C/C(=O)OC)SC, C9H14O3S**

Vibrational wavenumbers, cm⁻¹: 16, 39, 53, 74, 86, 94, 122, 153, 156, 158, 210, 221, 230, 248, 272, 327, 369, 424, 467, 556, 574, 656, 694, 728, 760, 785, 854, 938, 947, 953, 977, 982, 996, 1007, 1019, 1024, 1052, 1061, 1148, 1172, 1186, 1206, 1228, 1262, 1269, 1312, 1318, 1338, 1352, 1358, 1429, 1449, 1471, 1478, 1492, 1496, 1504, 1508, 1688, 1719, 1780, 2985, 3001, 3024, 3052, 3064, 3146, 3147, 3153, 3160, 3173, 3178, 3181, 3226, 3257
Zero-point energy: 137.5 kcal/mol
Entropy at 298.15 K (vibrations below 60 cm^-1 counted as 60): 533.0 J/(mol K)
Rotational constants (GHz): 1.292, 0.272, 0.258

**C=C[C@@H](OC/C=C/C(=O)OC)c1ccc(F)cc1, C14H15FO3**

Vibrational wavenumbers, cm⁻¹: 14, 25, 38, 48, 66, 86, 100, 128, 150, 169, 196, 200, 219, 239, 295, 320, 352, 366, 413, 416, 425, 446, 513, 522, 569, 597, 642, 650, 729, 731, 742, 814, 833, 853, 866, 870, 928, 946, 950, 957, 982, 986, 1005, 1018, 1031, 1035, 1057, 1104, 1109, 1120, 1160, 1175, 1186, 1209, 1224, 1228, 1263, 1283, 1292, 1308, 1319, 1322, 1351, 1358, 1376, 1404, 1446, 1452, 1478, 1496, 1498, 1508, 1549, 1646, 1656, 1693, 1711, 1784, 2987, 3027, 3066, 3095, 3148, 3157, 3169, 3170, 3176, 3182, 3188, 3190, 3214, 3215, 3258
Zero-point energy: 165.1 kcal/mol
Entropy at 298.15 K (vibrations below 60 cm^-1 counted as 60): 573.1 J/(mol K)
Rotational constants (GHz): 0.499, 0.233, 0.174

**C=C[C@@H](OC/C=C/C(=O)OC)c1ccco1, C12H14O4**

Vibrational wavenumbers, cm⁻¹: 18, 31, 42, 55, 69, 92, 107, 139, 156, 167, 198, 234, 254, 260, 317, 344, 378, 444, 456, 466, 602, 611, 648, 694, 723, 755, 767, 802, 826, 854, 881, 898, 922, 935, 949, 953, 965, 1002, 1011, 1015, 1031, 1056, 1069, 1101, 1149, 1184, 1186, 1189, 1202, 1226, 1241, 1274, 1296, 1305, 1312, 1334, 1338, 1352, 1408, 1426, 1467, 1478, 1486, 1496, 1508, 1546, 1636, 1698, 1712, 1779, 3005, 3034, 3065, 3074, 3144, 3146, 3162, 3179, 3181, 3205, 3239, 3255, 3268, 3292
Zero-point energy: 151.2 kcal/mol
Entropy at 298.15 K (vibrations below 60 cm^-1 counted as 60): 544.9 J/(mol K)
Rotational constants (GHz): 1.082, 0.231, 0.212

**C=C[C@@H](OC/C=C\C(=O)OC)c1ccco1, C12H14O4**

Vibrational wavenumbers, cm⁻¹: 14, 34, 39, 49, 75, 90, 111, 138, 150, 164, 178, 229, 234, 304, 333, 364, 377, 383, 484, 555, 572, 612, 648, 651, 703, 755, 763, 809, 828, 837, 885, 899, 912, 948, 953, 979, 984, 994, 1017, 1030, 1046, 1047, 1075, 1105, 1118, 1155, 1182, 1186, 1217, 1218, 1221, 1257, 1260, 1263, 1319, 1342, 1355, 1394, 1431, 1444, 1455, 1482, 1484, 1496, 1508, 1536, 1631, 1697, 1699, 1769, 2978, 3015, 3056, 3064, 3146, 3159, 3175, 3176, 3180, 3214, 3259, 3259, 3270, 3292
Zero-point energy: 151.1 kcal/mol
Entropy at 298.15 K (vibrations below 60 cm^-1 counted as 60): 545.1 J/(mol K)
Rotational constants (GHz): 0.835, 0.264, 0.212

**C=C[C@@H](OC/C=C\C(C)(C)C)C(=O)OC, C12H20O3**

Vibrational wavenumbers, cm⁻¹: 26, 43, 57, 74, 82, 89, 134, 161, 165, 186, 233, 240, 250, 262, 277, 295, 324, 346, 360, 366, 386, 397, 416, 483, 557, 568, 610, 665, 735, 742, 784, 792, 869, 897, 946, 952, 956, 963, 967, 991, 1009, 1018, 1026, 1047, 1053, 1068, 1096, 1102, 1177, 1183, 1221, 1240, 1245, 1270, 1291, 1307, 1324, 1332, 1350, 1371, 1392, 1398, 1403, 1425, 1445, 1456, 1477, 1488, 1492, 1495, 1497, 1504, 1506, 1514, 1518, 1531, 1694, 1707, 1779, 3004, 3023, 3025, 3031, 3060, 3066, 3096, 3099, 3100, 3105, 3108, 3117, 3119, 3129, 3142, 3150, 3159, 3173, 3178, 3260
Zero-point energy: 190.5 kcal/mol
Entropy at 298.15 K (vibrations below 60 cm^-1 counted as 60): 554.7 J/(mol K)
Rotational constants (GHz): 0.952, 0.390, 0.342

**C=C[C@@H](OC/C=C\C(C)(C)C)C(C)(C)C, C14H26O**

Vibrational wavenumbers, cm⁻¹: 28, 42, 51, 67, 95, 118, 146, 192, 214, 218, 225, 257, 261, 267, 276, 282, 297, 300, 331, 338, 354, 358, 380, 386, 399, 426, 445, 503, 555, 608, 656, 667, 742, 751, 811, 896, 911, 949, 949, 950, 952, 955, 962, 963, 975, 988, 998, 1016, 1033, 1046, 1054, 1055, 1057, 1093, 1097, 1151, 1229, 1241, 1248, 1258, 1267, 1289, 1310, 1316, 1320, 1357, 1371, 1393, 1398, 1400, 1400, 1403, 1425, 1428, 1442, 1446, 1483, 1485, 1491, 1492, 1495, 1497, 1503, 1506, 1510, 1514, 1516, 1524, 1529, 1687, 1698, 2973, 3024, 3024, 3027, 3027, 3032, 3035, 3051, 3095, 3097, 3099, 3099, 3102, 3104, 3107, 3109, 3112, 3121, 3124, 3125, 3127, 3128, 3147, 3151, 3162, 3243
Zero-point energy: 233.6 kcal/mol
Entropy at 298.15 K (vibrations below 60 cm^-1 counted as 60): 567.3 J/(mol K)
Rotational constants (GHz): 1.010, 0.315, 0.300